Bonds broken and formed, computed (isolated molecules, 298.15 K, bond dissociation enthalpies in kcal/mol, ±0.5 kcal/mol)

C#CCC(C)OC(C)=O + BrBr → C#CCBr + CC(=O)OC(C)Br
Broken: C-C in C#CCC(C)OC(C)=O 78.1, Br-Br in BrBr 46.0
Formed: C-Br in C#CCBr 56.5, C-Br in CC(=O)OC(C)Br 68.8
ΔH = 124.1 - 125.3 = -1.2 kcal/mol

CB(C)CC=O + S → CB(C)CS + C=O
Broken: C-C in CB(C)CC=O 78.4, S-H in S 90.9
Formed: C-S in CB(C)CS 69.9, C-H in C=O 88.1
ΔH = 169.3 - 158.0 = 11.3 kcal/mol